# Conformers of CP(C)[C@H]1CC[C@@H](NC(=O)CF)N[C@@H]2CCCC[C@H]21, computed (gas phase, atoms numbered as in the SMILES, hydrogens last, from a machine-learned potential, ±0.004 eV)

conformer	shape	relative energy (eV)
1	C1-P2-C4-C5 39°; C6-C7-N8-C9 -71°; C7-N8-C9-O10 7°; N8-C9-C11-F12 4°; N13 on C14 equatorial; C4 on C19 equatorial	0.000
2	C1-P2-C4-C5 146°; C6-C7-N8-C9 -67°; C7-N8-C9-O10 8°; N8-C9-C11-F12 3°; N13 on C14 equatorial; C4 on C19 equatorial	0.071
3	C1-P2-C4-C5 53°; C6-C7-N8-C9 -67°; C7-N8-C9-O10 8°; N8-C9-C11-F12 4°; N13 on C14 equatorial; C4 on C19 equatorial	0.115
4	C1-P2-C4-C5 69°; C6-C7-N8-C9 66°; C7-N8-C9-O10 1°; N8-C9-C11-F12 0°; N13 on C14 equatorial; C4 on C19 equatorial	0.136